**Bond strengths (computed, isolated molecules, 298.15 K, ±2 kJ/mol)**

C=Cc1cccnc1Cc1ccccc1

| bond | radicals formed | bond dissociation enthalpy (kJ/mol) |
| --- | --- | --- |
| C-C | [CH]=C (vinyl radical) + [c]1cccnc1Cc1ccccc1 | 483.8 |
| C-C | C=Cc1[c]nccc1 + [CH2]c1ccccc1 (benzyl radical) | 359.1 |
| C-C | [CH2]c1ncccc1C=C + [c]1ccccc1 (phenyl radical) | 385.8 |
| C-H | [CH]=Cc1cccnc1Cc1ccccc1 + [H] (hydrogen atom) | 468.7 |
| C-H | C=[C]c1cccnc1Cc1ccccc1 + [H] (hydrogen atom) | 425.5 |
| C-H | C=Cc1[c]ccnc1Cc1ccccc1 + [H] (hydrogen atom) | 467.3 |
| C-H | C=Cc1c[c]cnc1Cc1ccccc1 + [H] (hydrogen atom) | 473.9 |
| C-H | C=Cc1cc[c]nc1Cc1ccccc1 + [H] (hydrogen atom) | 449.6 |
| C-H | C=Cc1cccnc1[CH]c1ccccc1 + [H] (hydrogen atom) | 347.4 |
| C-H | C=Cc1cccnc1Cc1[c]cccc1 + [H] (hydrogen atom) | 471.6 |
| C-H | C=Cc1cccnc1Cc1c[c]ccc1 + [H] (hydrogen atom) | 470.4 |
| C-H | C=Cc1cccnc1Cc1cc[c]cc1 + [H] (hydrogen atom) | 472.2 |

C=Cc1cccnc1O

| bond | radicals formed | bond dissociation enthalpy (kJ/mol) |
| --- | --- | --- |
| C-C | [CH]=C (vinyl radical) + Oc1[c]cccn1 | 492.0 |
| C-O | C=Cc1[c]nccc1 + [OH] (hydroxyl radical) | 475.6 |
| C-H | [CH]=Cc1cccnc1O + [H] (hydrogen atom) | 463.6 |
| C-H | C=[C]c1cccnc1O + [H] (hydrogen atom) | 431.2 |
| C-H | C=Cc1[c]ccnc1O + [H] (hydrogen atom) | 469.0 |
| C-H | C=Cc1c[c]cnc1O + [H] (hydrogen atom) | 478.8 |
| C-H | C=Cc1cc[c]nc1O + [H] (hydrogen atom) | 455.1 |
| O-H | C=Cc1cccnc1[O] + [H] (hydrogen atom) | 390.4 |

C=Cc1ncccc1C

| bond | radicals formed | bond dissociation enthalpy (kJ/mol) |
| --- | --- | --- |
| C-C | [CH]=C (vinyl radical) + Cc1[c]nccc1 | 464.7 |
| C-C | C=Cc1[c]cccn1 + [CH3] (methyl radical) | 429.2 |
| C-H | [CH]=Cc1ncccc1C + [H] (hydrogen atom) | 463.6 |
| C-H | C=[C]c1ncccc1C + [H] (hydrogen atom) | 436.7 |
| C-H | C=Cc1n[c]ccc1C + [H] (hydrogen atom) | 447.2 |
| C-H | C=Cc1nc[c]cc1C + [H] (hydrogen atom) | 474.1 |
| C-H | C=Cc1ncc[c]c1C + [H] (hydrogen atom) | 468.2 |
| C-H | [CH2]c1cccnc1C=C + [H] (hydrogen atom) | 377.1 |

C=Cc1ncccc1C#N

| bond | radicals formed | bond dissociation enthalpy (kJ/mol) |
| --- | --- | --- |
| C-C | [CH]=C (vinyl radical) + N#Cc1[c]nccc1 | 478.1 |
| C-C | C=Cc1[c]cccn1 + [C]#N | 555.4 |
| C-H | [CH]=Cc1ncccc1C#N + [H] (hydrogen atom) | 469.8 |
| C-H | C=[C]c1ncccc1C#N + [H] (hydrogen atom) | 442.9 |
| C-H | C=Cc1n[c]ccc1C#N + [H] (hydrogen atom) | 448.8 |
| C-H | C=Cc1nc[c]cc1C#N + [H] (hydrogen atom) | 478.4 |
| C-H | C=Cc1ncc[c]c1C#N + [H] (hydrogen atom) | 476.4 |

C=Cc1ncccc1C(F)(F)F

| bond | radicals formed | bond dissociation enthalpy (kJ/mol) |
| --- | --- | --- |
| C-C | [CH]=C (vinyl radical) + FC(F)(F)c1[c]nccc1 | 467.8 |
| C-C | C=Cc1[c]cccn1 + F[C](F)F | 451.2 |
| C-F | C=Cc1ncccc1[C](F)F + [F] (fluorine atom) | 501.7 |
| C-H | [CH]=Cc1ncccc1C(F)(F)F + [H] (hydrogen atom) | 471.3 |
| C-H | C=[C]c1ncccc1C(F)(F)F + [H] (hydrogen atom) | 441.0 |
| C-H | C=Cc1n[c]ccc1C(F)(F)F + [H] (hydrogen atom) | 448.2 |
| C-H | C=Cc1nc[c]cc1C(F)(F)F + [H] (hydrogen atom) | 478.1 |
| C-H | C=Cc1ncc[c]c1C(F)(F)F + [H] (hydrogen atom) | 474.5 |

C=Cc1ncccc1C(N)=O

| bond | radicals formed | bond dissociation enthalpy (kJ/mol) |
| --- | --- | --- |
| C-C | [CH]=C (vinyl radical) + NC(=O)c1[c]nccc1 | 448.3 |
| C-C | C=Cc1[c]cccn1 + N[C]=O | 408.2 |
| C-N | C=Cc1ncccc1[C]=O + [NH2] (amino radical) | 404.0 |
| C-H | [CH]=Cc1ncccc1C(N)=O + [H] (hydrogen atom) | 470.2 |
| C-H | C=[C]c1ncccc1C(N)=O + [H] (hydrogen atom) | 434.1 |
| C-H | C=Cc1n[c]ccc1C(N)=O + [H] (hydrogen atom) | 446.9 |
| C-H | C=Cc1nc[c]cc1C(N)=O + [H] (hydrogen atom) | 476.3 |
| C-H | C=Cc1ncc[c]c1C(N)=O + [H] (hydrogen atom) | 465.1 |
| N-H | C=Cc1ncccc1C([NH])=O + [H] (hydrogen atom) | 464.7 |

C=Cc1ncccc1C=O

| bond | radicals formed | bond dissociation enthalpy (kJ/mol) |
| --- | --- | --- |
| C-C | [CH]=C (vinyl radical) + O=Cc1[c]nccc1 | 460.5 |
| C-C | C=Cc1[c]cccn1 + [CH]=O (formyl radical) | 400.6 |
| C-H | [CH]=Cc1ncccc1C=O + [H] (hydrogen atom) | 465.3 |
| C-H | C=[C]c1ncccc1C=O + [H] (hydrogen atom) | 433.5 |
| C-H | C=Cc1n[c]ccc1C=O + [H] (hydrogen atom) | 446.2 |
| C-H | C=Cc1nc[c]cc1C=O + [H] (hydrogen atom) | 476.2 |
| C-H | C=Cc1ncc[c]c1C=O + [H] (hydrogen atom) | 471.1 |
| C-H | C=Cc1ncccc1[C]=O + [H] (hydrogen atom) | 373.0 |

C=Cc1ncccc1CN

| bond | radicals formed | bond dissociation enthalpy (kJ/mol) |
| --- | --- | --- |
| C-C | [CH]=C (vinyl radical) + NCc1[c]nccc1 | 462.7 |
| C-C | C=Cc1[c]cccn1 + [CH2]N | 394.0 |
| C-N | [CH2]c1cccnc1C=C + [NH2] (amino radical) | 306.5 |
| C-H | [CH]=Cc1ncccc1CN + [H] (hydrogen atom) | 469.6 |
| C-H | C=[C]c1ncccc1CN + [H] (hydrogen atom) | 435.4 |
| C-H | C=Cc1n[c]ccc1CN + [H] (hydrogen atom) | 447.0 |
| C-H | C=Cc1nc[c]cc1CN + [H] (hydrogen atom) | 474.3 |
| C-H | C=Cc1ncc[c]c1CN + [H] (hydrogen atom) | 467.8 |
| C-H | C=Cc1ncccc1[CH]N + [H] (hydrogen atom) | 337.1 |
| N-H | C=Cc1ncccc1C[NH] + [H] (hydrogen atom) | 417.8 |